Proton affinities (computed, isolated molecules, 298.15 K, ±0.02 eV)

**CC(C)(C)C1CC(S)C(=O)O1**

ion formed: atom, proton affinity (eV)
CC(C)(C)C1CC(S)C(=[OH+])O1: O, 8.804
CC(C)(C)C1CC([SH2+])C(=O)O1: S, 8.171
CC(C)(C)C1CC(S)C(=O)[OH+]1: O, 8.024

**CC(C)(C)C1CCC(=O)O1**

CC(C)(C)C1CCC(=[OH+])O1: O, 8.904
CC(C)(C)C1CCC(=O)[OH+]1: O, 8.112

**CC(C)C1CC(Br)OC1=O**

CC(C)C1CC(Br)OC1=[OH+]: O, 8.555

**CC(C)C1CC(C#N)C(=O)O1**

CC(C)C1CC(C#N)C(=[OH+])O1: O, 8.354
CC(C)C1CC(C#[NH+])C(=O)O1: N, 8.148
CC(C)C1CC(C#N)C(=O)[OH+]1: O, 7.553

**CC(C)C1CC(C(=O)O)C(=O)O1**

CC(C)C1CC(C(=O)O)C(=[OH+])O1: O, 8.915
CC(C)C1CC(C(=O)O)C(=O)[OH+]1: O, 7.896

**CC(C)C1CC(C(=O)O)OC1=O**

CC(C)C1CC(C(=O)O)OC1=[OH+]: O, 8.749
CC(C)C1CC(C(O)=[OH+])OC1=O: O, 8.345
CC(C)C1CC(C(=O)[OH2+])OC1=O: O, 7.479

**CC(C)C1CC(C(N)=O)OC1=O**

CC(C)C1CC(C(N)=[OH+])OC1=O: O, 8.896
CC(C)C1CC(C(N)=O)OC1=[OH+]: O, 8.825

**CC(C)C1CC(C2CC2)C(=O)O1**

CC(C)C1CC(C2CC2)C(=[OH+])O1: O, 9.059
CC(C)C1CC(C2CC2)C(=O)[OH+]1: O, 8.243